## Enthalpies of isomers (computed, isolated molecules, 298.15 K, from a machine-learned potential, ±0.01 eV)

### C8H11NS

isomer	enthalpy above the lowest of these (eV)
C#C/C=C/S[C@H](C=C)CN	0.032
C#C/C=C\S[C@H](C=C)CN	0.000

### C16H20O

isomer	enthalpy above the lowest of these (eV)
C=C(CO/C=C/c1ccc(C)cc1)C1CCC1	0.044
C=C(CO/C=C\c1ccc(C)cc1)C1CCC1	0.000